Calculated bonds broken and formed (gas phase, 298.15 K, bond dissociation enthalpies in kJ/mol, machine-learned potential, ±1.9 kJ/mol):

CCC=NCOC + hydrogen bromide (Br) -> bromoethane (CCBr) + C=NCOC; broken C-C in CCC=NCOC 378.7, Br-H in hydrogen bromide (Br) 364.7; formed C-Br in bromoethane (CCBr) 296.5, C-H in C=NCOC 409.5; ΔH 743.4 - 706.0 = 37.4 kJ/mol

C#CCC=CCC#CC + chloromethane (CCl) -> propyne (C#CC) + CC#CCC=CCCl; broken C-C in C#CCC=CCC#CC 462.7, C-Cl in chloromethane (CCl) 349.7; formed C-C in propyne (C#CC) 528.0, C-Cl in CC#CCC=CCCl 293.0; ΔH 812.4 - 821.0 = -8.6 kJ/mol

O=C(O)COCS + methane (C) -> methanol (CO) + O=CCOCS; broken O-C in O=C(O)COCS 454.6, C-H in methane (C) 438.0; formed O-C in methanol (CO) 384.1, C-H in O=CCOCS 370.9; ΔH 892.6 - 755.0 = 137.6 kJ/mol